## Computed geometry (isolated molecules, Å, at the energy minimum)

24
C9H12N2O
H -3.08 -1.30 0.17
H -1.37 0.42 -1.78
C -2.05 -1.61 -0.01
C 2.59 1.31 1.51
H -0.20 -0.47 2.13
C 0.27 1.18 0.69
C 3.41 1.22 0.25
C -0.33 -0.01 1.16
H -2.83 -2.68 -3.24
O 2.95 0.82 2.55
C -2.95 -2.23 -2.26
C -1.96 -2.24 -1.37
H 1.39 2.96 0.81
H 3.84 2.20 0.03
H 0.93 2.29 2.40
C 1.27 2.05 1.39
H -1.79 -2.34 0.76
N -0.96 0.46 -0.87
C -1.13 -0.44 0.13
H 2.78 0.95 -0.60
N -0.11 1.45 -0.55
H -1.00 -2.69 -1.63
H -3.91 -1.79 -2.03
H 4.22 0.50 0.38

Structure: C=CCc1cc(CC(C)=O)n[nH]1